Enthalpies of isomers of C8H10F2, computed (isolated molecules, 298.15 K, ±0.009 eV)

{"isomer": "C[C@H]1C=C[C@H](C(F)F)C=C1", "delta_h_relative_to_the_lowest_isomer_listed_ev": 0.000}
{"isomer": "C[C@H]1C=C[C@@H](C(F)F)C=C1", "delta_h_relative_to_the_lowest_isomer_listed_ev": 0.000}